**Reaction enthalpies from bond strengths (calculated, isolated molecules, 298.15 K, bond dissociation enthalpies in kJ/mol, machine-learned potential, ±2 kJ/mol)**

CC#CC(O)C(=O)CO + chlorine, ClCl → hydrogen chloride, Cl + CC#CC(O)C(=O)C(O)Cl
Broken: H-C in CC#CC(O)C(=O)CO 336.4, Cl-Cl in chlorine, ClCl 242.0
Formed: H-Cl in hydrogen chloride, Cl 431.1, C-Cl in CC#CC(O)C(=O)C(O)Cl 277.0
ΔH = 578.4 - 708.1 = -129.7 kJ/mol